Proton affinities of C[Si](C)(C)C(N)(C#N)CC(N)=O (calculated, isolated molecules, 298.15 K, from a machine-learned potential, ±2 kJ/mol)

ion formed: atom; proton affinity (kJ/mol)
- C[Si](C)(C)C([NH3+])(C#N)CC(N)=O: N; 936.2
- C[Si](C)(C)C(N)(C#[NH+])CC(N)=O: N; 867.5